Isomers of C10H12N2O (calculated, isolated molecules, 298.15 K, machine-learned potential, ±0.2 kcal/mol):

isomer: ΔH relative to the lowest isomer listed (kcal/mol)
OCC/C=C/C=N/c1ccncc1: 0.0
OCC/C=C\C=N\c1ccncc1: 1.0
OCC/C=C/C=N\c1ccncc1: 2.0
OCC/C=C\C=N/c1ccncc1: 3.7